Enthalpies of isomers (computed, gas phase, 298.15 K)

**C17H32N2O2S (±0.04 eV)**

isomer,ΔH relative to the lowest isomer listed (eV)
C[C@H]1CNCC[C@H](/C=C/[C@H]2CCCC[C@]2(CN)S(C)(=O)=O)C1,0.000
CO[C@H]1CC[C@](S)(N(C)C)[C@H](CC(=O)[C@H]2CCCNCC2)C1,0.283
CC(C)[C@H]1C[C@@H](NC[C@H]2OCC[C@H]2NO)CC[C@@H]2SCC[C@@H]21,0.985

**C4H8OSi (±0.013 eV)**

isomer,ΔH relative to the lowest isomer listed (eV)
C#CCCO[SiH3],0.000
O/C=C/C=C/[SiH3],0.047
O=C[C@H]1C[C@@H]1[SiH3],0.048
OCCC#C[SiH3],0.514
C#CC[SiH2]CO,0.791
OC=C=CC[SiH3],0.854
C=C([SiH3])[C@H]1CO1,0.897
C=C[C@H]1O[C@@H]1[SiH3],0.942

**C14H20BN3O5 (±0.014 eV)**

isomer,ΔH relative to the lowest isomer listed (eV)
O=C([C@H]1CCN[C@@H](/C=N/O)C1)N(c1ccccc1)[C@H](O)B(O)O,0.000
O=C([C@H]1CCN[C@H](/C=N/O)C1)N(c1ccccc1)[C@@H](O)B(O)O,0.103
O=C([C@H]1CCN[C@@H](/C=N/O)C1)N(c1ccccc1)[C@@H](O)B(O)O,0.121
O=C([C@H]1CCN[C@H](/C=N/O)C1)N(c1ccccc1)[C@H](O)B(O)O,0.206

**C12H15N5S (±0.03 eV)**

isomer,ΔH relative to the lowest isomer listed (eV)
c1ncnc(CCCc2nc3c(s2)CNCC3)n1,0.000
c1cnc(CC[C@H]2CCCc3scnc3N2)nn1,1.123
Cc1[nH]nnc1S[C@H]1c2ccccc2C[C@H]1NN,1.522
C[C@H]([C@H]1CCS1)[C@](N)(C#N)/C=N/c1cnccn1,1.627
c1nsnc1Cc1nnnc2c1CCCCCC2,1.643
C=CCN(c1cnns1)c1c(C)cncc1NC,2.129
CN[C@H](Sc1ccccc1)N(C)c1cnnnc1,2.618
C[C@H](c1cccc(S)c1)c1cnnnc1CNN,2.810

**C11H19F3O3Si (±0.012 eV)**

isomer,ΔH relative to the lowest isomer listed (eV)
COC(=O)[C@H]1CCC[C@@H]1[Si](C)(C)COC(F)(F)F,0.000
COC(=O)[C@H]1CCC[C@H]1[Si](C)(C)COC(F)(F)F,0.067

**C15H22N2O2 (±0.013 eV)**

isomer,ΔH relative to the lowest isomer listed (eV)
CO[C@](O)(/C=N/[C@H]1CCCNC1)c1ccccc1C,0.000
CO[C@](O)(/C=N/[C@@H]1CCCNC1)c1ccccc1C,0.003
CO[C@](O)(/C=N\[C@H]1CCCNC1)c1ccccc1C,0.160
CO[C@](O)(/C=N\[C@@H]1CCCNC1)c1ccccc1C,0.179